Tautomers, computed (isolated molecules, 298.15 K, machine-learned potential, ±2 kJ/mol)

| tautomer A | tautomer B | ΔH (A to B) (kJ/mol) | ΔG (A to B) (kJ/mol) | B at equilibrium (%) |
| --- | --- | --- | --- | --- |
| OC(=NCc1ccccc1)c1ccccc1 | O=C(NCc1ccccc1)c1ccccc1 | -57 | -57 | >99 |
| O=C(O)CN=C(O)c1ccccc1 | O=C(O)CNC(=O)c1ccccc1 | -55 | -59 | >99 |
| OC(O)=CN=C(O)c1ccccc1 | O=C(O)CNC(=O)c1ccccc1 | -134 | -136 | >99 |
| O=C(NC=C(O)O)c1ccccc1 | O=C(O)CNC(=O)c1ccccc1 | -83 | -87 | >99 |
| O=C(NC(F)=CO)c1ccccc1 | O=CC(F)NC(=O)c1ccccc1 | -32 | -35 | >99 |
| OC=C(F)N=C(O)c1ccccc1 | O=CC(F)NC(=O)c1ccccc1 | -62 | -65 | >99 |
| O=CC(F)N=C(O)c1ccccc1 | O=CC(F)NC(=O)c1ccccc1 | -46 | -49 | >99 |
| O=C(O)C(=CO)NC(=O)c1ccccc1 | O=CC(NC(=O)c1ccccc1)C(=O)O | 16 | 15 | <1 |
| O=CC(N=C(O)c1ccccc1)C(=O)O | O=CC(NC(=O)c1ccccc1)C(=O)O | -53 | -52 | >99 |
| O=CC(N=C(O)c1ccccc1)=C(O)O | O=CC(NC(=O)c1ccccc1)C(=O)O | -71 | -73 | >99 |
| O=CC(NC(=O)c1ccccc1)=C(O)O | O=CC(NC(=O)c1ccccc1)C(=O)O | -27 | -28 | >99 |
| O=CC(NC(=O)c1ccccc1)=[N+]([O-])O | O=CC(NC(=O)c1ccccc1)[N+](=O)[O-] | -29 | -34 | >99 |
| O=CC(N=C(O)c1ccccc1)=[N+]([O-])O | O=CC(NC(=O)c1ccccc1)[N+](=O)[O-] | -43 | -49 | >99 |
| O=CC(N=C(O)c1ccccc1)[N+](=O)[O-] | O=CC(NC(=O)c1ccccc1)[N+](=O)[O-] | -56 | -58 | >99 |
| O=C(NC(=CO)[N+](=O)[O-])c1ccccc1 | O=CC(NC(=O)c1ccccc1)[N+](=O)[O-] | 2 | -3 | 78 |
| O=C(CO)N=C(O)c1ccccc1 | O=CC(O)NC(=O)c1ccccc1 | 17 | 15 | <1 |
| O=CC(O)N=C(O)c1ccccc1 | O=CC(O)NC(=O)c1ccccc1 | -44 | -46 | >99 |
| O=C(CO)NC(=O)c1ccccc1 | O=CC(O)NC(=O)c1ccccc1 | 42 | 41 | <1 |
| OC=C(O)N=C(O)c1ccccc1 | O=CC(O)NC(=O)c1ccccc1 | -63 | -62 | >99 |